Computed reaction thermochemistry (gas phase, 298.15 K, ±0.7 kcal/mol):

reaction: ΔH (kcal/mol); ΔG (kcal/mol); log10 K
FC(F)(F)C(=CCCl)C1CC1 + C=CC=C -> FC(F)(F)C1(C2CC2)CC=CCC1CCl: -39.2; -23.1; 17.0
C#CC1CCCC1C(C)(C)C + ClCl -> C#CC1CC(Cl)CC1C(C)(C)C + Cl: -31.6; -30.8; 22.6
CN(C[N+](=O)[O-])C(=O)CF + ClCl -> O=C(CF)N(CCl)C[N+](=O)[O-] + Cl: -27.8; -27.1; 19.8
C#Cc1cccc(S)c1 + ClCl -> C#Cc1cccc(S)c1Cl + Cl: -28.1; -27.3; 20.0
OCCn1ncnn1 + O[N+](=O)[O-] -> O=[N+]([O-])c1nnn(CCO)n1 + O: -18.1; -16.9; 12.4
Nc1ccc2ccc(O)cc2n1 + O[N+](=O)[O-] -> Nc1ccc2ccc(O)c([N+](=O)[O-])c2n1 + O: -28.0; -26.2; 19.2
CC(C)CC#CCS + ClCl -> CC(C)C(Cl)C#CCS + Cl: -27.8; -27.0; 19.8
Fc1ccc(Cc2ccccc2)cc1 + O[N+](=O)[O-] -> O=[N+]([O-])c1cccc(Cc2ccc(F)cc2)c1 + O: -30.6; -28.9; 21.2